# Torsional energies, computed (isolated molecules, the rest relaxed at each angle, atoms numbered as in the SMILES, hydrogens last, from a machine-learned potential, ±0.1 kcal/mol)

## C#CCC1=NCCO1

C2-C3-C4-N5 angle (degrees): energy (kcal/mol)
0: 0.6
30: 1.2
60: 1.7
90: 0.6
120: 0.0
150: 0.8
180: 1.8
210: 0.8
240: 0.0
270: 0.6
300: 1.7
330: 1.2

## CSC(C)=C=O

C1-S2-C3-C4 angle (degrees): energy (kcal/mol)
0: 8.1
30: 4.6
60: 0.8
90: 0.1
120: 2.0
150: 4.0
180: 4.5
210: 4.0
240: 2.0
270: 0.1
300: 0.8
330: 4.6

## PCc1ccco1

P1-C2-C3-C4 angle (degrees): energy (kcal/mol)
0: 0.4
30: 0.9
60: 1.2
90: 0.3
120: 0.1
150: 1.4
180: 2.6
210: 1.4
240: 0.1
270: 0.3
300: 1.2
330: 0.9

## N#CC(=N)C[SiH3]

C2-C3-C5-Si6 angle (degrees): energy (kcal/mol)
0: 3.7
30: 2.3
60: 0.4
90: 0.2
120: 1.1
150: 0.7
180: 0.0
210: 0.7
240: 1.1
270: 0.2
300: 0.4
330: 2.3